Enthalpies of isomers of C5H9ClO3S (computed, gas phase, 298.15 K, from a machine-learned potential, ±0.8 kJ/mol)

isomer	relative enthalpy (kJ/mol)
CS(=O)(=O)/C=C/OCCCl	0
CS(=O)(=O)/C=C\OCCCl	16